Computed enthalpies of isomers (isolated molecules, 298.15 K, ±0.9 kJ/mol):

**C9H15F2N**

isomer,enthalpy above the lowest of these (kJ/mol)
FC(F)[C@@H]1NCC[C@H]2CCC[C@H]21,9.4
FC(F)[C@@H]1NCC[C@H]2CCC[C@@H]21,16.3
FC(F)[C@@H]1NCC[C@@H]2CCC[C@@H]21,5.2
FC(F)[C@@H]1NCC[C@@H]2CCC[C@H]21,0.0

**C6H6N2O2S**

isomer,enthalpy above the lowest of these (kJ/mol)
N#CC[C@@H]1C(=O)NC(=O)[C@H]1S,0.0
N#CC[C@@H]1C(=O)NC(=O)[C@@H]1S,5.1

**C8H15NO2**

isomer,enthalpy above the lowest of these (kJ/mol)
C/N=C(\CC(C)(C)C)C(=O)O,0.0
C/N=C(/CC(C)(C)C)C(=O)O,22.1

**C7H10O3**

isomer,enthalpy above the lowest of these (kJ/mol)
COC/C=C/C(=O)CC=O,0.0
COC/C=C\C(=O)CC=O,6.0

**C10H15FO2**

isomer,enthalpy above the lowest of these (kJ/mol)
C=C[C@@H](CC(C)=O)OC/C=C/CF,0.0
C=C[C@@H](CC(C)=O)OC/C=C\CF,7.2

**C16H22N2O4**

isomer,enthalpy above the lowest of these (kJ/mol)
NC(=O)[C@@H]1CC[C@@H](CO)[C@@H]1C(=O)Cc1nc2c(o1)CCCC2,13.9
NC(=O)[C@@H]1CC[C@H](CO)[C@H]1C(=O)Cc1nc2c(o1)CCCC2,0.0
NC(=O)[C@@H]1CC[C@H](CO)[C@@H]1C(=O)Cc1nc2c(o1)CCCC2,8.4
NC(=O)[C@@H]1CC[C@@H](CO)[C@H]1C(=O)Cc1nc2c(o1)CCCC2,5.6